Bonds broken and formed (calculated, isolated molecules, 298.15 K, bond dissociation enthalpies in kJ/mol, ±2 kJ/mol)

CC(=O)N1C=CNC=C1 + O → ON1C=CNC=C1 + CC=O; broken N-C in CC(=O)N1C=CNC=C1 249.8, O-H in O 496.4; formed N-O in ON1C=CNC=C1 120.2, C-H in CC=O 372.9; ΔH 746.2 - 493.1 = 253.1 kJ/mol

CC(C)N1C=CNC=C1 + Br → CC(CBr)N1C=CNC=C1 + [H][H]; broken C-H in CC(C)N1C=CNC=C1 424.2, Br-H in Br 364.7; formed C-Br in CC(CBr)N1C=CNC=C1 294.2, H-H in [H][H] 435.4; ΔH 788.9 - 729.6 = 59.3 kJ/mol